# Computed geometry and vibrations (gas phase, Å, at the energy minimum)

## C[C@@H]1CC[C@](C(N)=O)(S(=O)(=O)c2onc(C#N)c2S(C)(=O)=O)C1, C12H15N3O6S2

38
C[C@@H]1CC[C@](C(N)=O)(S(=O)(=O)c2onc(C#N)c2S(C)(=O)=O)C1
C -2.620 -4.491 0.612
N -0.400 -3.705 0.601
H 3.472 0.764 -0.541
H 1.274 2.113 -1.051
H 2.081 -0.086 2.045
C 1.188 2.081 0.038
H -2.534 -0.626 -2.724
H 0.440 2.812 0.333
O -0.951 0.556 -1.478
H 2.450 2.534 1.710
N -3.351 -5.354 0.848
H -2.176 1.116 2.013
O 0.026 0.274 2.759
H 3.461 3.237 -1.088
C -0.579 -1.681 -0.289
O 0.283 -2.577 0.205
H 4.319 3.567 0.417
H -3.107 -2.332 -2.890
C 3.219 0.942 0.507
S 0.150 -0.186 -0.934
O 1.223 -0.588 -1.781
C 2.573 2.316 0.644
C 2.123 -0.019 0.961
O -3.541 -0.182 -0.159
N -1.447 1.215 1.328
O -4.367 -2.505 -0.405
C 3.331 3.446 -0.025
C -1.851 -2.172 -0.251
H 4.127 0.836 1.099
C -1.663 -3.469 0.324
S -3.421 -1.486 -0.727
H -1.735 1.305 0.368
C 0.801 0.646 0.511
H -4.286 -0.995 -2.791
C -3.306 -1.348 -2.475
H 2.802 4.394 0.071
H 2.246 -1.024 0.567
C -0.253 0.672 1.646

Frequencies (harmonic, cm-1): 11, 28, 31, 47, 68, 73, 103, 126, 129, 141, 146, 185, 189, 215, 218, 230, 236, 247, 266, 268, 300, 314, 321, 339, 360, 363, 392, 422, 428, 470, 474, 518, 530, 538, 554, 571, 575, 596, 604, 624, 665, 670, 706, 727, 755, 789, 803, 838, 886, 946, 949, 974, 979, 982, 987, 1000, 1006, 1033, 1074, 1112, 1123, 1133, 1153, 1167, 1190, 1202, 1220, 1228, 1263, 1282, 1307, 1332, 1350, 1356, 1364, 1368, 1386, 1392, 1404, 1408, 1421, 1456, 1461, 1470, 1489, 1497, 1504, 1508, 1512, 1570, 1637, 1763, 2307, 3024, 3033, 3041, 3047, 3060, 3092, 3106, 3111, 3116, 3127, 3148, 3163, 3189, 3568, 3693
Zero-point energy: 177.1 kcal/mol
Entropy at 298.15 K (vibrations below 60 cm^-1 counted as 60): 655.9 J/(mol K)
Rotational constants (GHz): 0.470, 0.160, 0.148

## C[Si](C)(C)BCc1cccs1, C8H15BSSi

26
C[Si](C)(C)BCc1cccs1
C 0.961 1.508 -2.786
H 2.355 0.562 1.768
S -0.414 1.794 -1.809
H 1.607 2.323 -3.067
H -2.588 0.432 -0.585
H -0.720 2.167 1.158
H 2.311 -0.841 0.697
H 0.536 -0.953 3.720
C 1.075 0.190 -3.125
H -0.649 -2.204 -0.431
B -0.947 -1.086 -0.125
C 1.811 0.097 0.944
H 0.428 -2.338 2.631
H -0.077 -1.662 -2.739
H -0.259 1.811 2.821
H 1.872 -0.201 -3.738
C 0.026 -0.600 -2.582
C -0.020 -1.376 2.881
H -1.040 -1.562 3.220
C -2.029 -0.390 -1.025
H -2.680 -1.029 -1.614
Si 0.019 -0.208 1.409
H 1.888 0.752 0.074
H -1.819 1.269 2.207
C -0.879 0.133 -1.845
C -0.769 1.411 1.942

Frequencies (harmonic, cm-1): 49, 52, 77, 97, 116, 146, 163, 170, 186, 203, 208, 249, 273, 331, 336, 493, 541, 559, 580, 648, 677, 678, 697, 700, 716, 734, 748, 756, 801, 842, 852, 858, 865, 867, 878, 920, 997, 1019, 1075, 1101, 1137, 1153, 1186, 1277, 1279, 1280, 1289, 1388, 1458, 1460, 1462, 1464, 1469, 1472, 1478, 1484, 1550, 2574, 3019, 3022, 3022, 3081, 3099, 3102, 3103, 3107, 3110, 3111, 3145, 3218, 3232, 3253
Zero-point energy: 131.2 kcal/mol
Entropy at 298.15 K (vibrations below 60 cm^-1 counted as 60): 498.0 J/(mol K)
Rotational constants (GHz): 1.390, 0.550, 0.539

## C[C@@](Oc1ncnnc1Cl)(OC(F)(F)F)S(N)(=O)=O, C6H6ClF3N4O4S

25
C[C@@](Oc1ncnnc1Cl)(OC(F)(F)F)S(N)(=O)=O
F -0.266 -3.266 0.796
N 2.810 0.305 -2.857
C -0.871 0.617 2.254
C 1.330 0.504 -0.606
N 0.773 -0.023 -1.662
H -0.087 0.232 2.901
Cl 3.417 1.651 0.701
O 0.713 0.649 0.567
C -0.238 -2.104 1.420
C -0.600 0.196 0.829
H -0.855 1.704 2.292
F 1.014 -1.838 1.778
O -3.055 1.076 0.507
N 3.380 0.850 -1.765
H -2.748 -0.749 -1.243
S -1.864 1.017 -0.270
C 2.675 0.953 -0.670
H -1.844 0.263 2.573
H 1.125 -0.519 -3.645
N -2.162 0.028 -1.512
C 1.562 -0.092 -2.754
F -0.963 -2.206 2.527
O -0.739 -1.182 0.555
O -1.209 2.184 -0.751
H -1.299 -0.249 -1.967

Frequencies (harmonic, cm-1): 26, 35, 46, 64, 100, 114, 133, 159, 180, 215, 238, 266, 282, 285, 312, 316, 347, 359, 395, 416, 435, 456, 470, 483, 517, 542, 576, 605, 609, 631, 656, 677, 722, 758, 785, 796, 845, 885, 914, 964, 981, 1006, 1042, 1128, 1141, 1152, 1176, 1194, 1223, 1235, 1241, 1261, 1296, 1307, 1394, 1427, 1434, 1444, 1489, 1501, 1557, 1595, 1606, 3076, 3159, 3194, 3214, 3488, 3625
Zero-point energy: 96.1 kcal/mol
Entropy at 298.15 K (vibrations below 60 cm^-1 counted as 60): 558.8 J/(mol K)
Rotational constants (GHz): 0.413, 0.275, 0.231

## C#C[C@@H]1C[C@@H](C2CC2)C(=O)O1, C9H10O2

21
C#C[C@@H]1C[C@@H](C2CC2)C(=O)O1
H -0.789 -0.812 -2.998
C 0.435 0.876 -2.747
H 0.664 0.745 0.174
C 0.100 -0.193 0.125
H -0.891 -1.511 1.558
H -0.765 1.537 2.069
C 0.945 1.887 -3.157
C -0.816 0.521 2.432
C 1.041 -1.218 -0.492
H 1.400 0.328 2.487
C 0.479 -0.200 2.682
H -1.724 -0.867 -0.801
O 1.861 -1.896 0.048
H -1.648 0.315 3.087
C -0.362 -0.568 1.500
O 0.816 -1.290 -1.836
H -1.490 0.886 -0.950
H 1.403 2.770 -3.529
C -0.194 -0.338 -2.221
H 0.523 -0.896 3.505
C -0.986 -0.076 -0.937

Frequencies (harmonic, cm-1): 54, 71, 83, 138, 182, 238, 280, 314, 389, 466, 490, 575, 586, 656, 680, 704, 767, 776, 816, 839, 860, 895, 942, 980, 998, 1028, 1054, 1059, 1076, 1101, 1131, 1156, 1199, 1201, 1218, 1231, 1276, 1299, 1316, 1359, 1381, 1444, 1476, 1497, 1522, 1855, 2178, 3030, 3068, 3112, 3144, 3144, 3155, 3160, 3232, 3248, 3460
Zero-point energy: 106.6 kcal/mol
Entropy at 298.15 K (vibrations below 60 cm^-1 counted as 60): 418.5 J/(mol K)
Rotational constants (GHz): 1.898, 0.780, 0.656

## C#C[C@@H]1C[C@H](C2CC2)C(=O)O1, C9H10O2

21
C#C[C@@H]1C[C@H](C2CC2)C(=O)O1
H -3.153 -1.576 -1.294
H 5.154 0.108 1.641
H 1.767 2.030 0.049
C 3.166 0.612 0.677
H -2.823 0.199 -1.500
H -2.749 0.478 0.999
O 0.234 -0.396 -2.610
C -0.347 0.227 -0.313
H -1.005 -1.841 -0.075
C 0.536 0.034 -1.539
C 4.218 0.343 1.197
H 0.945 -0.683 1.154
C -2.648 -0.521 0.599
C -1.394 -0.835 -0.169
C 0.677 0.316 0.810
H -0.837 1.198 -0.445
H -3.078 -1.299 1.210
H 0.354 0.906 1.663
C -2.695 -0.686 -0.895
O 1.805 0.442 -1.255
C 1.874 0.944 0.095

Frequencies (harmonic, cm-1): 58, 64, 98, 141, 160, 235, 277, 315, 385, 453, 507, 534, 610, 631, 652, 687, 720, 772, 818, 840, 874, 916, 946, 990, 1008, 1055, 1061, 1072, 1077, 1116, 1132, 1172, 1188, 1200, 1215, 1232, 1272, 1307, 1335, 1347, 1394, 1444, 1477, 1499, 1522, 1854, 2186, 3019, 3045, 3071, 3139, 3144, 3154, 3161, 3233, 3248, 3462
Zero-point energy: 106.5 kcal/mol
Entropy at 298.15 K (vibrations below 60 cm^-1 counted as 60): 420.0 J/(mol K)
Rotational constants (GHz): 2.369, 0.680, 0.559